Geometry (calculated, isolated molecules, Å, at the energy minimum):

Cc1ncccc1CCC[C@H]1N[C@H]2OCCC[C@H]2C[C@H]1S(N)(=O)=O, C17H27N3O3S

51
Cc1ncccc1CCC[C@H]1N[C@H]2OCCC[C@H]2C[C@H]1S(N)(=O)=O
H 0.8820 0.0427 4.0737
H -0.7378 -0.5276 0.8548
C -2.5282 -2.1612 3.7587
H -0.6450 0.1511 -3.3193
C -0.1088 0.3545 0.7685
C 0.4502 1.8838 -2.6506
C -0.8745 1.3710 -0.0648
N -1.2735 -3.4284 2.1601
H -0.2919 2.5672 -3.0782
H -0.6764 3.3794 -0.4517
H 1.2955 1.2021 -4.5172
N -0.0791 2.5802 -0.2994
C 0.2209 0.8318 2.1738
H 0.4460 -0.1783 -1.9740
H 1.6515 -0.7075 2.6869
C 3.1441 1.8329 -1.6874
C 0.7018 -0.3284 3.0634
H -1.6393 -2.5880 -1.7615
H -1.7450 1.6820 0.5146
O 2.0337 1.8192 -0.8046
H 3.4263 2.8731 -1.8998
H 3.6896 1.1461 -3.6478
H -0.6776 1.2651 2.6241
S -2.4776 -0.6153 -1.2440
C -1.3840 0.7921 -1.3975
H 2.6312 0.0572 -2.7595
H 1.8624 -2.9173 2.1202
H 3.9626 1.3612 -1.1479
C -0.3325 -1.4226 3.1027
C 0.9748 -2.8918 1.4884
H 0.8424 -3.8660 1.0267
H -3.1830 -3.9326 2.7294
H -3.4378 -2.0432 4.3287
H 0.8064 0.0638 0.2547
O -3.0859 -0.7848 -2.5290
H 1.8962 2.7599 -3.9741
C -0.2548 -2.5666 2.2903
H 1.2293 3.5579 -1.5415
H 1.1487 -2.1535 0.7056
C 1.6146 1.7590 -3.6344
N -1.5135 -1.9262 -1.0091
H 0.9755 1.6166 2.1385
H -1.6449 -2.3509 -0.0975
C 0.9222 2.5228 -1.3371
H -2.0770 1.5203 -1.8341
C 2.8271 1.1077 -2.9808
O -3.2674 -0.4146 -0.0680
H -1.5781 -0.3820 4.5002
C -1.4883 -1.2479 3.8558
C -2.3828 -3.2190 2.8758
C -0.2505 0.5531 -2.3848

Rotational constants (GHz): 0.348, 0.167, 0.139

Cc1ncccc1CCC[C@H]1N[C@H]2OCCC[C@@H]2C[C@H]1S(N)(=O)=O, C17H27N3O3S

51
Cc1ncccc1CCC[C@H]1N[C@H]2OCCC[C@@H]2C[C@H]1S(N)(=O)=O
H 2.4549 -3.5045 -3.5406
N 5.4679 -2.1061 -1.5891
H 6.6042 -2.4905 -3.2553
H -3.0323 4.0757 1.7012
C -1.0848 2.3247 0.6753
H -6.2871 1.5030 0.5596
C -3.1141 1.0271 0.0901
H -5.5029 3.8313 1.1198
C -0.2859 -1.3619 -0.4012
H -2.6033 1.6437 2.0479
C 3.1264 -2.6513 -1.6940
C 3.3029 -3.1073 -2.9967
H -3.3059 3.7803 -0.0098
H -3.0804 1.4379 -0.9346
C 4.2554 -2.1512 -1.0221
C 5.6058 -2.5462 -2.8404
C -2.5412 2.0721 1.0434
H -4.9580 2.6296 2.2891
H 4.7184 -3.4082 -4.5972
C -0.9781 -0.0098 -0.2805
H 1.8095 -3.0878 -0.0575
C 4.1874 -1.6144 0.3789
H -0.9807 0.4503 -1.2765
H -0.9273 -1.9801 -1.0315
H 5.1166 -1.8467 0.8927
O 1.3161 -0.4596 2.0694
C -5.2845 1.8514 0.3238
H -5.2794 2.2111 -0.7138
S 0.1651 0.3786 2.2155
H -1.0503 2.7693 -0.3250
H 1.0620 -0.8701 -2.0082
H 1.7480 -0.6391 -0.4049
H 1.6068 1.5676 3.3947
C 1.7593 -2.6755 -1.0674
H 0.7295 1.2681 0.1755
H 4.0855 -0.5281 0.3591
C -3.3930 3.3332 0.9868
C -4.8485 2.9689 1.2572
H 3.3474 -2.0069 0.9455
H -0.6262 3.0436 1.3536
N -2.3733 -0.2099 0.0829
H -0.2441 -1.8479 0.5762
H 1.1186 -3.3439 -1.6468
C 4.5562 -3.0567 -3.5888
C -0.2484 1.0422 0.6048
H -2.4310 -0.6270 1.0068
H 0.0179 1.9235 3.8122
O -4.4427 0.7138 0.4263
C 1.1110 -1.2931 -1.0003
O -1.0304 -0.1216 2.8271
N 0.6607 1.6984 3.0666

Rotational constants (GHz): 0.497, 0.099, 0.089